Bond lengths and angles (calculated, gas phase, atoms numbered as in the SMILES, hydrogens last):

CSCC(=O)C(C)(C)C

bond,length (Å)
C1-S2,1.801
S2-C3,1.812
C3-C4,1.512
C4=O5,1.215
C4-C6,1.533
C6-C7,1.526
C6-C8,1.530
C6-C9,1.533
C1-H10,1.087
C1-H11,1.087
C1-H12,1.088
C3-H13,1.087
C3-H14,1.088
C7-H15,1.091
C7-H16,1.090
C7-H17,1.090
C8-H18,1.087
C8-H19,1.091
C8-H20,1.090
C9-H21,1.091
C9-H22,1.090
C9-H23,1.089

angle,value (degrees)
C1-S2-C3,99.6
S2-C3-C4,109.4
C3-C4-O5,118.9
C3-C4-C6,120.9
O5-C4-C6,120.1
C4-C6-C7,113.5
C4-C6-C8,107.4
C4-C6-C9,107.1
C7-C6-C8,109.7
C7-C6-C9,109.7
C8-C6-C9,109.3

Nc1ccc([C@@H](O)C(=O)CCC(=O)O)cc1

bond,length (Å)
N1-C2,1.396
C2:C3,1.398
C3:C4,1.386
C4:C5,1.394
C5-C6,1.509
C6-O7,1.401
C6-C8,1.523
C8=O9,1.213
C8-C10,1.509
C10-C11,1.516
C11-C12,1.503
C12=O13,1.204
C12-O14,1.345
C5:C15,1.390
C15:C16,1.390
C16:C2,1.395
N1-H17,1.006
N1-H18,1.006
C3-H19,1.083
C4-H20,1.082
C6-H21,1.098
O7-H22,0.968
C10-H23,1.089
C10-H24,1.092
C11-H25,1.089
C11-H26,1.090
O14-H27,0.965
C15-H28,1.083
C16-H29,1.082

angle,value (degrees)
N1-C2-C3,120.5
N1-C2-C16,120.7
C3-C2-C16,118.7
C2-C3-C4,120.5
C3-C4-C5,120.8
C4-C5-C6,120.2
C4-C5-C15,118.5
C6-C5-C15,121.3
C5-C6-O7,111.8
C5-C6-C8,110.2
O7-C6-C8,109.5
C6-C8-O9,119.7
C6-C8-C10,118.2
O9-C8-C10,122.1

O=C(O)[C@@]12CCC[C@@H]1CCCSCC2

bond,length (Å)
O1=C2,1.203
C2-O3,1.357
C2-C4,1.521
C4-C5,1.555
C5-C6,1.542
C6-C7,1.533
C7-C8,1.533
C8-C9,1.540
C9-C10,1.528
C10-C11,1.525
C11-S12,1.814
S12-C13,1.810
C13-C14,1.521
C8-C4,1.548
C14-C4,1.535
O3-H15,0.965
C5-H16,1.088
C5-H17,1.091
C6-H18,1.088
C6-H19,1.090
C7-H20,1.090
C7-H21,1.090
C8-H22,1.087
C9-H23,1.092
C9-H24,1.094
C10-H25,1.093
C10-H26,1.094
C11-H27,1.091
C11-H28,1.090
C13-H29,1.091
C13-H30,1.091
C14-H31,1.092
C14-H32,1.090

angle,value (degrees)
O1-C2-O3,121.3
O1-C2-C4,127.0
O3-C2-C4,111.7
C2-C4-C5,109.8
C2-C4-C8,109.1
C2-C4-C14,107.6
C5-C4-C8,103.3
C5-C4-C14,109.2
C8-C4-C14,117.8
C4-C5-C6,106.7
C5-C6-C7,104.9
C6-C7-C8,104.4
C7-C8-C9,110.9
C7-C8-C4,101.6

CC(C)c1cccc(/C=C/CS)c1

bond,length (Å)
C1-C2,1.527
C2-C3,1.528
C2-C4,1.511
C4:C5,1.399
C5:C6,1.387
C6:C7,1.391
C7:C8,1.395
C8-C9,1.467
C9=C10,1.338
C10-C11,1.488
C11-S12,1.823
C8:C13,1.401
C13:C4,1.389
C1-H14,1.090
C1-H15,1.089
C1-H16,1.090
C2-H17,1.093
C3-H18,1.091
C3-H19,1.090
C3-H20,1.089
C5-H21,1.082
C6-H22,1.081
C7-H23,1.082
C9-H24,1.086
C10-H25,1.083
C11-H26,1.090
C11-H27,1.088
S12-H28,1.337
C13-H29,1.083

angle,value (degrees)
C1-C2-C3,110.6
C1-C2-C4,111.7
C3-C2-C4,111.2
C2-C4-C5,120.9
C2-C4-C13,120.5
C5-C4-C13,118.6
C4-C5-C6,120.4
C5-C6-C7,120.2
C6-C7-C8,120.5
C7-C8-C9,118.9
C7-C8-C13,118.4
C9-C8-C13,122.7
C8-C9-C10,126.5
C9-C10-C11,122.8